A relaxed molecule, computed positions (Å). Atoms in the order of the SMILES, hydrogens last

Positions:
O1 1.242 -2.707 1.094
N2 1.060 -1.784 1.875
O3 1.337 -1.804 3.064
C4 0.451 -0.527 1.323
C5 -0.916 -0.845 0.739
C6 -1.528 0.422 0.146
C7 -0.620 1.084 -0.898
C8 -0.576 0.237 -2.161
Cl9 0.322 1.053 -3.473
C10 0.764 1.338 -0.298
C11 1.388 0.073 0.286
H12 0.361 0.129 2.187
H13 -0.797 -1.618 -0.021
H14 -1.565 -1.250 1.515
H15 -2.500 0.189 -0.292
H16 -1.709 1.141 0.948
H17 -1.057 2.045 -1.176
H18 -1.579 0.062 -2.539
H19 -0.087 -0.721 -2.009
H20 1.426 1.761 -1.052
H21 0.663 2.085 0.492
H22 2.348 0.305 0.746
H23 1.571 -0.668 -0.492

Bonds of each atom but hydrogen, with their lengths:
O1: N2 1.223
N2: O1 1.223, O3 1.221, C4 1.502
O3: N2 1.221
C4: N2 1.502, C5 1.520, C11 1.521, H12 1.089
C5: C4 1.520, C6 1.527, H13 1.091, H14 1.090
C6: C5 1.527, C7 1.534, H15 1.091, H16 1.092
C7: C6 1.534, C8 1.521, C10 1.530, H17 1.092
C8: C7 1.521, Cl9 1.787, H18 1.086, H19 1.086
Cl9: C8 1.787
C10: C7 1.530, C11 1.527, H20 1.089, H21 1.092
C11: C4 1.521, C10 1.527, H22 1.090, H23 1.090

Double bond: O1=N2

C7 [C@H]: H17, C8, C10 anticlockwise seen from C6

SMILES: O=[N+]([O-])[C@@H]1CC[C@H](CCl)CC1